# Electron affinities of radicals (calculated, gas phase, 298.15 K, ±1.9 kJ/mol)

radical,anion,electron affinity (kJ/mol)
Oc1nccc([S])n1,Oc1nccc([S-])n1,310.0
[O]c1nccc(S)n1,[O-]c1nccc(S)n1,331.8
[C]#Cc1coc(Br)n1,[C-]#Cc1coc(Br)n1,334.0
[S]c1ccnc(Br)n1,[S-]c1ccnc(Br)n1,334.5
[O]c1nccc(F)n1,[O-]c1nccc(F)n1,344.7
[C]#Cc1coc(C=O)n1,[C-]#Cc1coc(C=O)n1,349.0
[O]c1nccc(Cl)n1,[O-]c1nccc(Cl)n1,351.2
[O]c1nccc(Br)n1,[O-]c1nccc(Br)n1,356.1
[O]c1ccnc(F)n1,[O-]c1ccnc(F)n1,366.4